Relaxed molecules, computed positions (Å). Atoms in no particular order

atom x y z
C1 -0.429 -2.926 1.016
H2 -0.702 -3.675 -1.605
C3 0.178 -3.061 -1.416
H4 1.014 -3.729 -1.205
H5 0.410 -2.503 -2.322
H6 -1.721 5.028 0.886
O7 -0.526 4.469 -0.780
H8 -1.777 2.825 -0.297
H9 1.281 2.730 0.267
C10 -0.062 -2.125 -0.234
C11 0.303 2.305 0.068
H12 -0.840 0.589 -0.256
H13 -0.899 -1.469 -0.479
C14 -0.786 4.552 0.618
C15 0.149 0.978 -0.045
C16 -0.809 3.255 -0.063
C17 1.245 0.038 0.111
H18 -1.304 -3.548 0.831
C19 1.161 -1.300 0.027
H20 2.074 -1.870 0.175
H21 0.072 4.807 1.228
H22 2.215 0.478 0.315
H23 -0.642 -2.267 1.856
H24 0.396 -3.582 1.302

SMILES: CC(C)/C=C\C=C\[C@H]1CO1


atom x y z
C1 -0.924 -1.043 -0.275
C2 -0.584 -2.386 -0.134
N3 -1.531 -2.461 2.073
C4 -1.853 -1.174 1.928
H5 -2.360 -0.714 2.766
C6 2.487 2.227 -0.380
H7 -1.171 0.628 -1.608
S8 1.157 0.179 -1.615
H9 1.455 4.251 0.188
C10 -0.904 -3.042 1.046
S11 2.513 4.022 -0.596
H12 3.216 1.812 -1.073
H13 2.784 1.956 0.634
H14 -0.075 -2.916 -0.927
C15 -1.574 -0.427 0.788
H16 -1.848 0.617 0.734
H17 -0.650 -4.087 1.175
C18 1.113 1.640 -0.623
C19 -0.592 -0.289 -1.528
O20 0.102 2.108 -0.162
H21 -0.764 -0.901 -2.412

SMILES: O=C(CS)SCc1ccncc1


atom x y z
H1 2.591 4.433 -3.157
C2 2.688 4.666 -0.914
C3 1.689 2.918 -1.900
N4 1.185 2.032 -2.803
H5 0.533 0.840 -0.343
N6 -2.191 -3.740 3.355
C7 -0.970 -1.841 2.381
C8 -1.734 -2.984 2.185
H9 0.236 0.371 -3.397
C10 -1.646 -2.705 -0.177
C11 0.563 0.940 -2.528
H12 2.181 3.862 1.107
H13 3.219 5.583 -0.737
H14 -0.748 -1.266 -2.164
C15 -0.879 -1.544 -0.023
O16 -1.864 -3.328 4.459
H17 -2.676 -4.324 0.815
C18 2.366 4.074 -2.169
O19 -2.872 -4.736 3.156
C20 0.227 0.341 -1.248
C21 -2.081 -3.432 0.921
C22 2.187 3.834 0.032
O23 1.574 2.762 -0.537
H24 0.054 -0.241 1.420
C25 -0.545 -1.128 1.274
H26 -1.908 -3.037 -1.172
H27 -0.720 -1.534 3.384
C28 -0.460 -0.817 -1.218

SMILES: O=[N+]([O-])c1ccc(/C=C/C=N\c2ccco2)cc1


atom x y z
H1 0.779 2.349 -1.334
H2 -1.478 1.387 -0.885
H3 0.624 -1.448 -3.408
O4 -0.268 2.420 0.521
H5 0.522 0.502 2.432
C6 -0.879 0.041 0.741
H7 -1.157 -2.134 0.376
C8 0.312 -1.413 -2.394
N9 0.169 -0.133 1.736
C10 0.686 -1.285 1.212
H11 -1.882 0.042 1.168
C12 -0.041 -1.384 -1.242
H13 1.498 1.335 0.022
C14 -0.449 -1.340 0.146
C15 0.623 1.794 -0.418
O16 1.632 -1.965 1.484
C17 -0.694 1.233 -0.151

SMILES: C#C[C@H]1C(=O)N[C@H]1[C@@H]1CO1